# Computed reaction enthalpies from bond strengths (isolated molecules, 298.15 K, bond dissociation enthalpies in kJ/mol, ±2 kJ/mol)

CC(=O)CC#CF + F -> CC(=O)CF + C#CF
Broken: C-C in CC(=O)CC#CF 488.4, F-H in F 570.3
Formed: C-F in CC(=O)CF 438.0, C-H in C#CF 556.5
ΔH = 1058.7 - 994.5 = 64.2 kJ/mol

CC(=O)CC#CS + CCl -> C + CC(=O)C(Cl)C#CS
Broken: H-C in CC(=O)CC#CS 339.9, C-Cl in CCl 349.7
Formed: H-C in C 438.0, C-Cl in CC(=O)C(Cl)C#CS 254.1
ΔH = 689.6 - 692.1 = -2.5 kJ/mol